Calculated enthalpies of homolysis (isolated molecules, 298.15 K, some bonds left out, ±0.5 kcal/mol)

CCCC(O)(S)OC

bond,radicals formed,enthalpy of homolysis (kcal/mol)
C-S,CCC[C](O)OC + [SH],71.5
C-O,CCC[C](O)S + C[O],85.3
C-C,[CH2]CC + CO[C](O)S,85.5
S-H,CCCC(O)([S])OC + [H],88.9
C-C,[CH3] + [CH2]CC(O)(S)OC,89.5
C-C,[CH2]C + [CH2]C(O)(S)OC,89.6
C-O,CCC[C](S)OC + [OH],95.4
C-H,CC[CH]C(O)(S)OC + [H],98.1
C-H,[CH2]OC(O)(S)CCC + [H],98.2
C-H,C[CH]CC(O)(S)OC + [H],98.7
C-H,[CH2]CCC(O)(S)OC + [H],101.4

COC(=O)C(C)(O)OC

bond,radicals formed,enthalpy of homolysis (kcal/mol)
C-O,COC(=O)[C](C)O + C[O],74.9
C-C,CO[C](O)C(=O)OC + [CH3],78.6
C-O,COC(=O)C(C)([O])O + [CH3],85.2
C-C,CO[C]=O + CO[C](C)O,88.6
C-O,CO[C](C)C(=O)OC + [OH],91.0
C-H,[CH2]OC(C)(O)C(=O)OC + [H],97.1
C-H,[CH2]OC(=O)C(C)(O)OC + [H],99.9
C-O,C[O] + COC(C)(O)[C]=O,101.5
C-H,[CH2]C(O)(OC)C(=O)OC + [H],103.7
O-H,COC(=O)C(C)([O])OC + [H],109.0

COC(C)(C)O

bond,radicals formed,enthalpy of homolysis (kcal/mol)
C-O,[CH3] + CC(C)([O])O,83.5
C-C,CO[C](C)O + [CH3],88.3
C-O,C[O] + C[C](C)O,89.9
C-H,[CH2]OC(C)(C)O + [H],96.3
C-O,CO[C](C)C + [OH],100.2
C-H,[CH2]C(C)(O)OC + [H],103.4
O-H,COC(C)(C)[O] + [H],106.8